**Computed geometry and vibrations (gas phase, Å, at the energy minimum)**

**Cc1nc(N(C)[C@H]2C[C@H](Cl)[C@@H](NN)CS2)c2cncc(N)c2n1, C14H20ClN7S**

43
Cc1nc(N(C)[C@H]2C[C@H](Cl)[C@@H](NN)CS2)c2cncc(N)c2n1
C 0.4110 1.1174 -4.2657
C 0.9870 0.6674 -2.9624
N 0.3071 1.0847 -1.8553
C 0.7662 0.7329 -0.6755
N 0.1069 1.1683 0.4718
C 0.9318 2.0090 1.3494
C -1.2764 1.6318 0.2768
C -2.1597 0.5190 -0.2897
C -2.2367 -0.6984 0.6172
Cl -3.2210 -1.9477 -0.2367
C -2.8524 -0.4103 1.9750
N -2.8321 -1.6202 2.7851
N -3.6486 -1.4368 3.9453
C -2.0376 0.6551 2.6980
S -2.0010 2.2287 1.8233
C 1.9091 -0.1232 -0.5521
C 2.3955 -0.6766 0.6528
N 3.4547 -1.4572 0.6974
C 4.0885 -1.7474 -0.4589
C 3.6761 -1.3128 -1.7055
N 4.2702 -1.7094 -2.8833
C 2.5352 -0.4704 -1.7563
N 2.0817 -0.0532 -2.9734
H -0.6165 0.7657 -4.3528
H 1.0021 0.7358 -5.0916
H 0.3837 2.2056 -4.3019
H 1.9783 1.7684 1.1942
H 0.6800 1.8470 2.3936
H 0.7808 3.0668 1.1183
H -1.3060 2.4908 -0.4006
H -1.7860 0.2111 -1.2625
H -3.1610 0.9253 -0.4320
H -1.2555 -1.1513 0.7526
H -3.8724 -0.0327 1.8207
H -3.1791 -2.3894 2.2242
H -3.2827 -2.0342 4.6722
H -4.6050 -1.7207 3.7609
H -2.4899 0.8455 3.6692
H -1.0226 0.2876 2.8570
H 1.8857 -0.4858 1.5879
H 4.9571 -2.3892 -0.3737
H 5.2448 -1.9466 -2.8335
H 4.0089 -1.1505 -3.6794

Harmonic vibrations (cm^-1): 18, 28, 44, 69, 79, 100, 113, 117, 126, 149, 178, 203, 210, 214, 242, 249, 259, 264, 281, 296, 323, 342, 346, 371, 373, 381, 407, 435, 459, 473, 500, 511, 535, 559, 579, 588, 602, 612, 641, 674, 722, 748, 759, 779, 790, 827, 832, 840, 885, 891, 904, 938, 948, 955, 977, 983, 1019, 1037, 1051, 1062, 1066, 1099, 1117, 1142, 1147, 1161, 1165, 1186, 1194, 1199, 1228, 1231, 1249, 1256, 1282, 1292, 1314, 1318, 1330, 1335, 1354, 1374, 1376, 1380, 1403, 1405, 1426, 1430, 1464, 1469, 1474, 1485, 1487, 1495, 1499, 1513, 1516, 1546, 1602, 1608, 1639, 1650, 1674, 2981, 3022, 3029, 3052, 3054, 3073, 3096, 3115, 3118, 3129, 3137, 3163, 3164, 3166, 3181, 3461, 3497, 3568, 3582, 3690
Zero-point energy: 920 kJ/mol
Entropy at 298.15 K (vibrations below 60 cm^-1 counted as 60): 641.1 J/(mol K)
Rotational constants (GHz): 0.349, 0.137, 0.133

**NC(=O)[C@H](C=O)Cc1cccs1, C8H9NO2S**

21
NC(=O)[C@H](C=O)Cc1cccs1
N 0.3588 -2.7437 -0.2026
C 0.0478 -1.7097 -1.0059
O -0.9616 -1.6688 -1.6874
C 1.0665 -0.5696 -1.0953
C 2.1050 -0.4348 -0.0032
O 2.4171 -1.2711 0.8119
C 0.3452 0.7727 -1.2988
C -0.4151 1.1983 -0.0789
C -1.6351 0.7578 0.3588
C -2.0222 1.3419 1.5962
C -1.0909 2.2150 2.0800
S 0.2559 2.3309 1.0313
H 1.1348 -2.6667 0.4349
H -0.3202 -3.4779 -0.1142
H 1.6488 -0.7717 -2.0044
H 2.6256 0.5386 -0.0112
H -0.3392 0.6602 -2.1357
H 1.0792 1.5337 -1.5677
H -2.2221 0.0392 -0.1929
H -2.9514 1.1278 2.1007
H -1.1270 2.7979 2.9842

Harmonic vibrations (cm^-1): 21, 35, 61, 95, 128, 202, 237, 290, 346, 398, 408, 455, 502, 527, 564, 596, 672, 676, 704, 717, 743, 757, 777, 863, 868, 888, 927, 995, 1025, 1058, 1077, 1100, 1146, 1166, 1221, 1233, 1285, 1335, 1362, 1385, 1399, 1444, 1477, 1482, 1576, 1620, 1751, 1775, 2944, 3003, 3061, 3131, 3216, 3228, 3257, 3543, 3704
Zero-point energy: 421 kJ/mol
Entropy at 298.15 K (vibrations below 60 cm^-1 counted as 60): 448.7 J/(mol K)
Rotational constants (GHz): 1.309, 0.620, 0.530

**CC(C)(C)/C=C/C[N+](=O)[O-], C7H13NO2**

23
CC(C)(C)/C=C/C[N+](=O)[O-]
C -1.4183 0.8734 1.5012
C -0.6621 0.9917 0.1740
C 0.5668 1.8716 0.3662
C -1.5849 1.6211 -0.8737
C -0.3067 -0.3974 -0.2823
C 0.9161 -0.8681 -0.5248
C 1.1524 -2.2723 -0.9728
N 1.9231 -3.0099 0.0853
O 3.0795 -2.6604 0.2633
O 1.3433 -3.8860 0.7054
H -2.3088 0.2537 1.3902
H -0.7867 0.4279 2.2694
H -1.7328 1.8603 1.8427
H 0.2602 2.8608 0.7063
H 1.2414 1.4535 1.1136
H 1.1182 1.9936 -0.5664
H -1.0687 1.7364 -1.8270
H -2.4694 1.0042 -1.0367
H -1.9159 2.6055 -0.5406
H -1.1542 -1.0657 -0.4188
H 1.7969 -0.2532 -0.3979
H 0.2298 -2.8231 -1.1172
H 1.7808 -2.3176 -1.8593

Harmonic vibrations (cm^-1): 28, 34, 78, 118, 182, 235, 260, 283, 308, 332, 338, 354, 428, 460, 475, 528, 653, 747, 776, 849, 919, 947, 949, 958, 964, 1005, 1008, 1050, 1052, 1124, 1206, 1245, 1247, 1315, 1318, 1339, 1361, 1399, 1404, 1410, 1430, 1481, 1487, 1492, 1495, 1511, 1511, 1527, 1614, 1718, 3027, 3029, 3034, 3093, 3104, 3107, 3109, 3111, 3113, 3115, 3119, 3173, 3195
Zero-point energy: 516 kJ/mol
Entropy at 298.15 K (vibrations below 60 cm^-1 counted as 60): 438.2 J/(mol K)
Rotational constants (GHz): 2.748, 0.565, 0.555